## Computed enthalpies of isomers (gas phase, 298.15 K)

### C7H9NO4 (±2 kJ/mol)

{"isomer": "C=CCCC(=O)/C=C(\\O)[N+](=O)[O-]", "delta_h_relative_to_the_lowest_isomer_listed_kj_per_mol": 342}
{"isomer": "O=C(/C=C(\\O)C1CC1)C[N+](=O)[O-]", "delta_h_relative_to_the_lowest_isomer_listed_kj_per_mol": 335}
{"isomer": "C#CCOC(=O)NCC(=O)OC", "delta_h_relative_to_the_lowest_isomer_listed_kj_per_mol": 110}
{"isomer": "NC(=O)[C@H]1C(=O)OC[C@@H]1[C@H]1CO1", "delta_h_relative_to_the_lowest_isomer_listed_kj_per_mol": 13}
{"isomer": "CC(=O)COC(=O)OCCC#N", "delta_h_relative_to_the_lowest_isomer_listed_kj_per_mol": 0}

### C2H4N4S (±1.4 kJ/mol)

{"isomer": "NNc1nncs1", "delta_h_relative_to_the_lowest_isomer_listed_kj_per_mol": 77}
{"isomer": "CSc1nn[nH]n1", "delta_h_relative_to_the_lowest_isomer_listed_kj_per_mol": 49}
{"isomer": "Cn1nnc(S)n1", "delta_h_relative_to_the_lowest_isomer_listed_kj_per_mol": 44}
{"isomer": "NNc1ncns1", "delta_h_relative_to_the_lowest_isomer_listed_kj_per_mol": 0}

### C11H10N8O2 (±4 kJ/mol)

{"isomer": "CC(=O)c1nncc(CCO)c1/N=C\\c1nnn(C#N)n1", "delta_h_relative_to_the_lowest_isomer_listed_kj_per_mol": 174}
{"isomer": "Nc1cc(NCc2nnno2)ccc1/N=N/c1cnco1", "delta_h_relative_to_the_lowest_isomer_listed_kj_per_mol": 115}
{"isomer": "NC(=O)c1ncn(/C=N\\OCc2cccc3n[nH]nc23)n1", "delta_h_relative_to_the_lowest_isomer_listed_kj_per_mol": 0}

### C4H3FOS (±1.4 kJ/mol)

{"isomer": "Fc1ccc(S)o1", "delta_h_relative_to_the_lowest_isomer_listed_kj_per_mol": 37}
{"isomer": "Oc1ccc(F)s1", "delta_h_relative_to_the_lowest_isomer_listed_kj_per_mol": 28}
{"isomer": "Oc1cscc1F", "delta_h_relative_to_the_lowest_isomer_listed_kj_per_mol": 0}

### C5H8S (±1.2 kJ/mol)

{"isomer": "C=CC1(S)CC1", "delta_h_relative_to_the_lowest_isomer_listed_kj_per_mol": 62}
{"isomer": "C1C[C@H]2C[C@H]2S1", "delta_h_relative_to_the_lowest_isomer_listed_kj_per_mol": 0}

### C11H15BN4O6 (±1.3 kJ/mol)

{"isomer": "CC(C)(CB(O)O)c1nc(/C(=C/NO)[N+](=O)[O-])cnc1C=O", "delta_h_relative_to_the_lowest_isomer_listed_kj_per_mol": 21}
{"isomer": "CC(C)(CB(O)O)c1nc(/C(=C\\NO)[N+](=O)[O-])cnc1C=O", "delta_h_relative_to_the_lowest_isomer_listed_kj_per_mol": 0}